Computed electron affinities of radicals (gas phase, 298.15 K, machine-learned potential, ±0.7 kcal/mol)

radical	anion	electron affinity (kcal/mol)
CN1CSCC(C[O])(C(C)(C)C)C1	CN1CSCC(C[O-])(C(C)(C)C)C1	47.1
C[N]C#CCP(C)NCS(=O)(=O)c1snnc1OCc1nnon1	C[N-]C#CCP(C)NCS(=O)(=O)c1snnc1OCc1nnon1	57.9
CNC#CCP(C)[N]CS(=O)(=O)c1snnc1OCc1nnon1	CNC#CCP(C)[N-]CS(=O)(=O)c1snnc1OCc1nnon1	63.1
CNC#CCP(C)N[CH]S(=O)(=O)c1snnc1OCc1nnon1	CNC#CCP(C)N[CH-]S(=O)(=O)c1snnc1OCc1nnon1	54.6
C[N]C#Cc1onnc1C#N	C[N-]C#Cc1onnc1C#N	73.9
C[N]C(=CC1CCCCC(CO)C1)c1ccccc1	C[N-]C(=CC1CCCCC(CO)C1)c1ccccc1	36.9
CNC(=CC1CCCCC(C[O])C1)c1ccccc1	CNC(=CC1CCCCC(C[O-])C1)c1ccccc1	44.1
[CH2]C(=O)c1nc(F)cc(C(=NC2(Cl)CCCCC2)NC)n1	[CH2-]C(=O)c1nc(F)cc(C(=NC2(Cl)CCCCC2)NC)n1	55.3
C[N]C(=NO)c1ccc(S(N)(=O)=O)c(P(C)C)c1	C[N-]C(=NO)c1ccc(S(N)(=O)=O)c(P(C)C)c1	52.5
CNC(=N[O])c1ccc(S(N)(=O)=O)c(P(C)C)c1	CNC(=N[O-])c1ccc(S(N)(=O)=O)c(P(C)C)c1	57.9
CNC(=NO)c1ccc(S([NH])(=O)=O)c(P(C)C)c1	CNC(=NO)c1ccc(S([NH-])(=O)=O)c(P(C)C)c1	81.9
C[N]C(=O)c1c(Cl)cccc1CC(=O)c1cc(N)ncn1	C[N-]C(=O)c1c(Cl)cccc1CC(=O)c1cc(N)ncn1	74.3
CNC(=O)c1c(Cl)cccc1[CH]C(=O)c1cc(N)ncn1	CNC(=O)c1c(Cl)cccc1[CH-]C(=O)c1cc(N)ncn1	68.5
CNC(=O)c1c(Cl)cccc1CC(=O)c1cc([NH])ncn1	CNC(=O)c1c(Cl)cccc1CC(=O)c1cc([NH-])ncn1	77.4